## Enthalpies of isomers (calculated, isolated molecules, 298.15 K)

### C13H12N6O2 (±0.013 eV)

isomer: enthalpy above the lowest of these (eV)
- Cc1nncc(C(=O)Cc2nccnn2)c1/C=C/C=N/O: 0.000
- Cc1nncc(C(=O)Cc2nccnn2)c1/C=C/C=N\O: 0.038
- Cc1nncc(C(=O)Cc2nccnn2)c1/C=C\C=N\O: 0.059
- Cc1nncc(C(=O)Cc2nccnn2)c1/C=C\C=N/O: 0.102

### C7H10O3 (±0.009 eV)

- O=C(O)[C@@H]1O[C@H]1C1CCC1: 0.000
- O=C(O)[C@@H]1O[C@@H]1C1CCC1: 0.056

### C12H10N4OS (±0.03 eV)

- CNc1nc(Oc2ncnc3ccccc23)cs1: 0.000
- CSc1ccc2c(c1Cc1nnno1)C[C@@H]2C#N: 3.150
- C=C[C@@H]1CC[C@H](C#Cc2nncc3nnoc23)S1: 5.068
- O/N=C\C#Cc1ncc(C#C[C@@H]2CCCS2)nn1: 6.263

### C9H12OSi (±0.009 eV)

- [SiH3]/C=C/[C@@H]1C[C@@H]1c1ccco1: 0.000
- [SiH3]/C=C\[C@@H]1C[C@H]1c1ccco1: 0.035
- [SiH3]/C=C/[C@@H]1C[C@H]1c1ccco1: 0.043
- [SiH3]/C=C\[C@@H]1C[C@@H]1c1ccco1: 0.128

### C12H23FN2O (±0.03 eV)

- CN[C@@]1(CCO)[C@@H]2CNCC[C@H]2CC[C@@H]1F: 0.000
- C[C@@H]1CC[C@@H](F)[C@H]1[C@@H](C)N[C@H]1CNCOC1: 0.164
- CCO[C@@H]1C[C@@H](F)NCC[C@@H]2CCNC[C@H]21: 0.327

### C13H17N (±0.03 eV)

- C=C[C@@H]1CC[C@H](c2ccc(N)cc2)C1: 0.000
- C=C(C)[C@@H]1CC[C@@H](c2ccncc2)C1: 0.158
- C=CC[C@@H]1CC[C@H](c2ccncc2)C1: 0.277
- CC[C@@H]1C[C@@H]1/C=C/c1ccc(N)cc1: 0.677
- c1ccc(C[N@@]2C[C@@H]2C2CCC2)cc1: 1.610

### C3H6FNS (±0.007 eV)

- FC[N@@]1C[C@@H]1S: 0.000
- FC[N@@]1C[C@H]1S: 0.102

### C15H27NO2S (±0.013 eV)

- C1C[C@@H]2CC(CO[C@@H]3CCSCOC3)C[C@H]2CCN1: 0.000
- C1C[C@@H]2CC(CO[C@H]3CCSCOC3)C[C@H]2CCN1: 0.065
- C1C[C@@H]2C[C@H](CO[C@@H]3CCSCOC3)C[C@@H]2CCN1: 0.095
- C1C[C@@H]2C[C@@H](CO[C@@H]3CCSCOC3)C[C@@H]2CCN1: 0.224